Conformers (computed, gas phase, atoms numbered as in the SMILES, hydrogens last, ±0.4 kJ/mol)

NS(=O)(=O)c1cnc(N[C@@H](OC(F)(F)F)n2cnnn2)nc1Cl

conformer  shape                                                                                             energy above the lowest (kJ/mol)
1          H24-N1-S2-O3 132°; N1-S2-C5-C6 120°; N7-C8-N9-C10 -165°; C8-N9-C10-O11 74°; N9-C10-O11-C12 -154°  0.0
2          H24-N1-S2-O3 0°; N1-S2-C5-C6 -119°; N7-C8-N9-C10 166°; C8-N9-C10-O11 172°; N9-C10-O11-C12 -141°   3.2
3          H24-N1-S2-O3 131°; N1-S2-C5-C6 120°; N7-C8-N9-C10 -15°; C8-N9-C10-O11 171°; N9-C10-O11-C12 -143°  3.4
4          H24-N1-S2-O3 0°; N1-S2-C5-C6 120°; N7-C8-N9-C10 166°; C8-N9-C10-O11 171°; N9-C10-O11-C12 -141°    4.6
5          H24-N1-S2-O3 5°; N1-S2-C5-C6 -120°; N7-C8-N9-C10 -14°; C8-N9-C10-O11 168°; N9-C10-O11-C12 -144°   4.6

NS(=O)(=O)c1cnc(NS(=O)(=O)c2nn[nH]n2)cc1O

conformer  shape                                                                                                                             energy above the lowest (kJ/mol)
1          H21-N1-S2-O3 116°; N1-S2-C5-C6 75°; N7-C8-N9-S10 153°; C8-N9-S10-O11 -170°; N9-S10-C13-N14 -55°; hydrogen bond O20-H···O3 1.76 Å  0.0
2          H21-N1-S2-O3 121°; N1-S2-C5-C6 79°; N7-C8-N9-S10 156°; C8-N9-S10-O11 -175°; N9-S10-C13-N14 93°; hydrogen bond O20-H···O3 1.77 Å   2.1
3          H21-N1-S2-O3 -149°; N1-S2-C5-C6 70°; N7-C8-N9-S10 153°; C8-N9-S10-O11 56°; N9-S10-C13-N14 135°; hydrogen bond O20-H···O4 1.75 Å   3.0
4          H21-N1-S2-O3 -14°; N1-S2-C5-C6 -94°; N7-C8-N9-S10 4°; C8-N9-S10-O11 56°; N9-S10-C13-N14 -41°; hydrogen bond O20-H···O4 1.82 Å     8.8
5          H21-N1-S2-O3 14°; N1-S2-C5-C6 95°; N7-C8-N9-S10 4°; C8-N9-S10-O11 55°; N9-S10-C13-N14 -34°; hydrogen bond O20-H···O3 1.82 Å       10.0

NS(=O)(=O)c1cnc(OC(=O)c2cccnn2)c2snnc12

conformer  shape                                                                                              energy above the lowest (kJ/mol)
1          H23-N1-S2-O3 149°; N1-S2-C5-C6 -127°; N7-C8-O9-C10 32°; C8-O9-C10-O11 -139°; O9-C10-C12-C13 -167°  0.0
2          H23-N1-S2-O3 -13°; N1-S2-C5-C6 126°; N7-C8-O9-C10 31°; C8-O9-C10-O11 -138°; O9-C10-C12-C13 -167°   0.5
3          H23-N1-S2-O3 -12°; N1-S2-C5-C6 127°; N7-C8-O9-C10 -75°; C8-O9-C10-O11 -6°; O9-C10-C12-C13 -177°    5.0
4          H23-N1-S2-O3 119°; N1-S2-C5-C6 127°; N7-C8-O9-C10 94°; C8-O9-C10-O11 1°; O9-C10-C12-C13 175°       5.7

NS(=O)(=O)c1cnc(OC(=O)n2ccnn2)nc1

conformer  shape                                                                                           energy above the lowest (kJ/mol)
1          H19-N1-S2-O3 -1°; N1-S2-C5-C6 -90°; N7-C8-O9-C10 115°; C8-O9-C10-O11 -10°; O9-C10-N12-C13 177°  0.0
2          H19-N1-S2-O3 133°; N1-S2-C5-C6 91°; N7-C8-O9-C10 -91°; C8-O9-C10-O11 0°; O9-C10-N12-C13 -180°   0.2
3          H19-N1-S2-O3 2°; N1-S2-C5-C6 -91°; N7-C8-O9-C10 -116°; C8-O9-C10-O11 10°; O9-C10-N12-C13 -177°  0.2
4          H19-N1-S2-O3 -129°; N1-S2-C5-C6 97°; N7-C8-O9-C10 86°; C8-O9-C10-O11 3°; O9-C10-N12-C13 -179°   0.3

NS(=O)(=O)c1cnc(Oc2ccnnc2)[nH]1

conformer  shape                                                                         energy above the lowest (kJ/mol)
1          H17-N1-S2-O3 114°; N1-S2-C5-C6 -103°; N7-C8-O9-C10 -2°; C8-O9-C10-C11 1°      0.0
2          H17-N1-S2-O3 48°; N1-S2-C5-C6 88°; N7-C8-O9-C10 2°; C8-O9-C10-C11 1°          1.4
3          H17-N1-S2-O3 47°; N1-S2-C5-C6 89°; N7-C8-O9-C10 16°; C8-O9-C10-C11 10°        1.6
4          H17-N1-S2-O3 -150°; N1-S2-C5-C6 -107°; N7-C8-O9-C10 16°; C8-O9-C10-C11 -152°  4.7

NS(=O)(=O)c1cnc(S(=O)(=O)Nc2ccnnc2)nc1Cl

conformer  shape                                                                                           energy above the lowest (kJ/mol)
1          H22-N1-S2-O3 -4°; N1-S2-C5-C6 120°; N7-C8-S9-O10 98°; C8-S9-N12-C13 61°; S9-N12-C13-C14 51°     0.0
2          H22-N1-S2-O3 133°; N1-S2-C5-C6 121°; N7-C8-S9-O10 103°; C8-S9-N12-C13 60°; S9-N12-C13-C14 52°   0.1
3          H22-N1-S2-O3 137°; N1-S2-C5-C6 -120°; N7-C8-S9-O10 -37°; C8-S9-N12-C13 61°; S9-N12-C13-C14 49°  1.0
4          H22-N1-S2-O3 -4°; N1-S2-C5-C6 120°; N7-C8-S9-O10 145°; C8-S9-N12-C13 62°; S9-N12-C13-C14 45°    1.2
5          H22-N1-S2-O3 -3°; N1-S2-C5-C6 121°; N7-C8-S9-O10 -80°; C8-S9-N12-C13 61°; S9-N12-C13-C14 47°    1.2